**Deprotonation enthalpies of CSc1ccc2nc(Cc3ccccc3)[nH]c2c1 (computed, isolated molecules, 298.15 K, ±3 kJ/mol)**

ion formed: atom | deprotonation enthalpy (kJ/mol)
CSc1ccc2nc(Cc3ccccc3)[n-]c2c1: N | 1403